Enthalpies of isomers of C10H16O3, computed (isolated molecules, 298.15 K, from a machine-learned potential, ±0.2 kcal/mol):

isomer: relative enthalpy (kcal/mol)
COC[C@H]1C=CCC[C@@H]1CC(=O)O: 0.0
COC[C@H]1C=CCC[C@H]1CC(=O)O: 2.2